## Reaction enthalpies from bond strengths (calculated, gas phase, 298.15 K, bond dissociation enthalpies in kJ/mol, from a machine-learned potential, ±2 kJ/mol)

C#CCOCC=O + ClCl -> Cl + C#CCOC(Cl)C=O
Broken: H-C in C#CCOCC=O 349.6, Cl-Cl in ClCl 242.0
Formed: H-Cl in Cl 431.1, C-Cl in C#CCOC(Cl)C=O 292.1
ΔH = 591.6 - 723.2 = -131.6 kJ/mol